## Enthalpies of isomers (calculated, isolated molecules, 298.15 K)

### C14H17N5O4 (±4 kJ/mol)

isomer	relative enthalpy (kJ/mol)
COc1cc(N(C)CC(=O)Nc2noc3c2[C@H](C=O)C3)c(N)[nH]1	435.1
CCO/C=C\c1c(Cc2nnc[nH]2)cc(NC)c([N+](=O)[O-])c1O	379.3
CCO[C@H]1C[C@H](C(=O)[C@H](OC)Oc2cnncn2)c2n[nH]cc21	326.8
CNc1cccc(CO)c1[C@](O)(C(=O)OC)c1cnnc(N)n1	141.7
COC(=O)n1nnc([C@H](C)c2ccc(N(C)C)cc2C(=O)O)n1	129.9
CNCc1oc(NC(=O)Nc2cccnc2OC)cc1C(N)=O	0.0

### C5H11NO2 (±0.8 kJ/mol)

isomer	relative enthalpy (kJ/mol)
N[C@H](CO)C[C@@H]1CO1	1.3
N[C@H](CO)C[C@H]1CO1	0.0

### C12H19N5O4 (±1.3 kJ/mol)

isomer	relative enthalpy (kJ/mol)
CC(=O)N[C@]1(CCO)CCCC[C@@H]1OC(=O)c1nnn[nH]1	8.0
CC(=O)N[C@]1(CCO)CCCC[C@H]1OC(=O)c1nnn[nH]1	0.0

### C13H15NO3 (±1.1 kJ/mol)

isomer	relative enthalpy (kJ/mol)
O=C1NC(=O)[C@@H](CCO)[C@H]1Cc1ccccc1	14.0
O=C1NC(=O)[C@H](Cc2ccccc2)[C@H]1CCO	0.0